**Tautomers, computed (gas phase, 298.15 K, ±1.7 kJ/mol)**

| tautomer A | tautomer B | ΔH (A to B) (kJ/mol) | ΔG (A to B) (kJ/mol) | B at equilibrium (%) |
| --- | --- | --- | --- | --- |
| CC(=CS(C)=O)C(N)=O | CC(=CS(C)=O)C(=N)O | 46 | 49 | <1 |
| CC(=C[N+](=O)[O-])S(C)=O | CC(=C=[N+]([O-])O)S(C)=O | 149 | 144 | <1 |
| CC(=O)C(C)=CBr | C=C(O)C(C)=CBr | 46 | 49 | <1 |
| CC(=O)C=C(C)C1CC1 | C=C(O)CC(=C)C1CC1 | 60 | 63 | <1 |
| CC(=O)C=C(C)C1CC1 | CC(O)=CC(C)=C1CC1 | 70 | 71 | <1 |
| CC(=O)C=C(C)C1CC1 | C=C(CC(C)=O)C1CC1 | 12 | 12 | <1 |
| CC(=O)C=C(C)C1CC1 | C=C(O)CC(C)=C1CC1 | 90 | 91 | <1 |